# Bonds broken and formed, calculated (gas phase, 298.15 K, bond dissociation enthalpies in kJ/mol, machine-learned potential, ±2 kJ/mol)

CC(=O)C1CN(C(C)=O)CCO1 + hydrogen sulfide (S) → methanethiol (CS) + CC(=O)N1CCOC(C=O)C1: ΔH 53.4 kJ/mol
  broken: C-C in CC(=O)C1CN(C(C)=O)CCO1 360.4, S-H in hydrogen sulfide (S) 380.5
  formed: C-S in methanethiol (CS) 311.1, C-H in CC(=O)N1CCOC(C=O)C1 376.4

CC(=O)C1CN(N(C)C)CCO1 + hydrogen ([H][H]) → CC(=O)C1CNCCO1 + dimethylamine (CNC): ΔH -110.1 kJ/mol
  broken: N-N in CC(=O)C1CN(N(C)C)CCO1 243.0, H-H in hydrogen ([H][H]) 435.4
  formed: N-H in CC(=O)C1CNCCO1 395.9, N-H in dimethylamine (CNC) 392.6